## Computed isomers of C6H10F3N (gas phase, 298.15 K, from a machine-learned potential, ±0.009 eV)

isomer	relative enthalpy (eV)
C/C(=C\N(C)C)C(F)(F)F	0.000
C/C(=C/N(C)C)C(F)(F)F	0.113